## Calculated conformers (gas phase, atoms numbered as in the SMILES, hydrogens last, ±0.4 kJ/mol)

### COC(=O)c1nccc(O)n1

conformer  shape                                                    relative energy (kJ/mol)
1          C1-O2-C3-O4 0°; O2-C3-C5-N6 0°; C8-C9-O10-H17 180°       0.00
2          C1-O2-C3-O4 0°; O2-C3-C5-N6 -179°; C8-C9-O10-H17 180°    1.80
3          C1-O2-C3-O4 0°; O2-C3-C5-N6 180°; C8-C9-O10-H17 0°       23.14
4          C1-O2-C3-O4 0°; O2-C3-C5-N6 1°; C8-C9-O10-H17 0°         23.37
5          C1-O2-C3-O4 175°; O2-C3-C5-N6 -65°; C8-C9-O10-H17 -178°  26.43

### CP(C)OCc1cc(OC(F)(F)F)ccc1C(=O)O

conformer  shape                                                                                          relative energy (kJ/mol)
1          C1-P2-O4-C5 -92°; P2-O4-C5-C6 -165°; O4-C5-C6-C7 1°; C7-C8-O9-C10 -5°; C8-O9-C10-F11 63°       0.00
2          C1-P2-O4-C5 -95°; P2-O4-C5-C6 -162°; O4-C5-C6-C7 1°; C7-C8-O9-C10 -179°; C8-O9-C10-F11 179°    0.59
3          C1-P2-O4-C5 152°; P2-O4-C5-C6 -130°; O4-C5-C6-C7 1°; C7-C8-O9-C10 -91°; C8-O9-C10-F11 -60°     2.26
4          C1-P2-O4-C5 -162°; P2-O4-C5-C6 -78°; O4-C5-C6-C7 121°; C7-C8-O9-C10 -3°; C8-O9-C10-F11 62°     7.27
5          C1-P2-O4-C5 -101°; P2-O4-C5-C6 178°; O4-C5-C6-C7 112°; C7-C8-O9-C10 -178°; C8-O9-C10-F11 180°  7.48

### C/N=C(/Cc1ccc(C#N)cc1)OC

conformer  shape                                                   relative energy (kJ/mol)
1          N2-C3-C4-C5 104°; C3-C4-C5-C6 141°; N2-C3-O13-C14 174°  0.00
2          N2-C3-C4-C5 0°; C3-C4-C5-C6 90°; N2-C3-O13-C14 -180°    6.20
3          N2-C3-C4-C5 1°; C3-C4-C5-C6 -79°; N2-C3-O13-C14 179°    6.31

### C/N=C(\Cc1ccc(C#N)cc1)OC

conformer  shape                                                  relative energy (kJ/mol)
1          N2-C3-C4-C5 -73°; C3-C4-C5-C6 134°; N2-C3-O13-C14 0°   0.00
2          N2-C3-C4-C5 80°; C3-C4-C5-C6 -124°; N2-C3-O13-C14 0°   0.07
3          N2-C3-C4-C5 90°; C3-C4-C5-C6 67°; N2-C3-O13-C14 -2°    0.15
4          N2-C3-C4-C5 116°; C3-C4-C5-C6 111°; N2-C3-O13-C14 -1°  3.23

### CN(C(=O)N(C(=O)O)[C@@]1(C)CCC[C@@H](Cl)C1)c1ccccc1

conformer  shape                                                                                                                                                        relative energy (kJ/mol)
1          C1-N2-C3-O4 -1°; N2-C3-N5-C6 100°; C3-N5-C6-O7 -17°; N5-C6-O8-H26 178°; C3-N5-C9-C10 142°; N5 on C9 equatorial; C10 on C9 axial; Cl15 on C14 equatorial      0.00
2          C1-N2-C3-O4 177°; N2-C3-N5-C6 -95°; C3-N5-C6-O7 -160°; N5-C6-O8-H26 -179°; C3-N5-C9-C10 89°; N5 on C9 equatorial; C10 on C9 axial; Cl15 on C14 equatorial    2.69
3          C1-N2-C3-O4 178°; N2-C3-N5-C6 89°; C3-N5-C6-O7 164°; N5-C6-O8-H26 178°; C3-N5-C9-C10 25°; N5 on C9 equatorial; C10 on C9 axial; Cl15 on C14 equatorial       3.61
4          C1-N2-C3-O4 178°; N2-C3-N5-C6 -96°; C3-N5-C6-O7 -160°; N5-C6-O8-H26 -179°; C3-N5-C9-C10 -149°; N5 on C9 equatorial; C10 on C9 axial; Cl15 on C14 equatorial  5.04
5          C1-N2-C3-O4 175°; N2-C3-N5-C6 86°; C3-N5-C6-O7 -19°; N5-C6-O8-H26 179°; C3-N5-C9-C10 149°; N5 on C9 equatorial; C10 on C9 axial; Cl15 on C14 equatorial      9.83

### CP(C)c1cnccc1SCc1nnoc1[N+](=O)[O-]

conformer  shape                                                                                                 relative energy (kJ/mol)
1          C1-P2-C4-C5 6°; C8-C9-S10-C11 77°; C9-S10-C11-C12 58°; S10-C11-C12-N13 -102°; O15-C16-N17-O18 -176°   0.00
2          C1-P2-C4-C5 5°; C8-C9-S10-C11 82°; C9-S10-C11-C12 73°; S10-C11-C12-N13 82°; O15-C16-N17-O18 166°      1.15
3          C1-P2-C4-C5 1°; C8-C9-S10-C11 106°; C9-S10-C11-C12 -57°; S10-C11-C12-N13 97°; O15-C16-N17-O18 -4°     6.77
4          C1-P2-C4-C5 -103°; C8-C9-S10-C11 -105°; C9-S10-C11-C12 55°; S10-C11-C12-N13 -99°; O15-C16-N17-O18 6°  6.81